**Calculated bonds broken and formed (isolated molecules, 298.15 K, bond dissociation enthalpies in kJ/mol, machine-learned potential, ±2 kJ/mol)**

C1=C(c2cccs2)CC1 + ClCl → ClC1=CCC1 + Clc1cccs1: ΔH -53 kJ/mol
  broken: C-C in C1=C(c2cccs2)CC1 527, Cl-Cl in ClCl 242
  formed: C-Cl in ClC1=CCC1 413, C-Cl in Clc1cccs1 409